Enthalpies of isomers (calculated, isolated molecules, 298.15 K):

**C7H13NO (±0.19 kcal/mol)**

{"isomer": "CN(/C=C\\O)CC1CC1", "enthalpy_above_the_lowest_of_these_kcal_per_mol": 0.0}
{"isomer": "CN(/C=C/O)CC1CC1", "enthalpy_above_the_lowest_of_these_kcal_per_mol": 3.7}

**C17H19N5O2 (±1 kcal/mol)**

{"isomer": "O=C(NC1(NC(=O)c2ccncc2)CCCCN1)c1ccncc1", "enthalpy_above_the_lowest_of_these_kcal_per_mol": 0.0}
{"isomer": "CO[C@H]1CCCc2c(/C=N/c3ccc(N)cc3C(N)=O)ncnc21", "enthalpy_above_the_lowest_of_these_kcal_per_mol": 15.9}
{"isomer": "CNc1ccnnc1/N=C/COC(=O)c1cccc2c1C[C@H](N)C2", "enthalpy_above_the_lowest_of_these_kcal_per_mol": 40.3}
{"isomer": "CC(=O)c1cn(CO)cc1[C@H](C)c1ccc(/N=C\\c2cn[nH]c2)[nH]1", "enthalpy_above_the_lowest_of_these_kcal_per_mol": 42.9}
{"isomer": "OCCc1ccc(O[C@H](NCc2ccccc2)c2cn[nH]c2)nn1", "enthalpy_above_the_lowest_of_these_kcal_per_mol": 61.2}
{"isomer": "CC(C)(C)c1nc([C@H](O)c2ccncc2)cc2[nH]nc(/C=N\\O)c12", "enthalpy_above_the_lowest_of_these_kcal_per_mol": 64.9}
{"isomer": "Cc1ccncc1/C(=N/C(=N\\O)[C@H]1CNCO1)Nc1ccccc1", "enthalpy_above_the_lowest_of_these_kcal_per_mol": 68.2}
{"isomer": "OC[C@H](CCCc1cncnn1)n1nccc1Oc1ccccc1", "enthalpy_above_the_lowest_of_these_kcal_per_mol": 69.5}

**C10H15NS (±0.5 kcal/mol)**

{"isomer": "CCCSCc1ccc(N)cc1", "enthalpy_above_the_lowest_of_these_kcal_per_mol": 0.0}
{"isomer": "CC(C)CSCc1ccncc1", "enthalpy_above_the_lowest_of_these_kcal_per_mol": 5.2}
{"isomer": "CSCNCCc1ccccc1", "enthalpy_above_the_lowest_of_these_kcal_per_mol": 10.0}
{"isomer": "CN(C)CSCc1ccccc1", "enthalpy_above_the_lowest_of_these_kcal_per_mol": 15.7}
{"isomer": "C/N=C(\\Cc1cccs1)C(C)C", "enthalpy_above_the_lowest_of_these_kcal_per_mol": 19.0}

**C18H25N3OS (±0.3 kcal/mol)**

{"isomer": "O=C(Nc1cc2c(cn1)CCCCCC2)N[C@H]1C[C@H]2CC[C@H]2S1", "enthalpy_above_the_lowest_of_these_kcal_per_mol": 0.0}
{"isomer": "O=C(Nc1cc2c(cn1)CCCCCC2)N[C@H]1C[C@@H]2CC[C@@H]2S1", "enthalpy_above_the_lowest_of_these_kcal_per_mol": 0.5}
{"isomer": "O=C(Nc1cc2c(cn1)CCCCCC2)N[C@H]1C[C@@H]2CC[C@H]2S1", "enthalpy_above_the_lowest_of_these_kcal_per_mol": 15.1}
{"isomer": "O=C(Nc1cc2c(cn1)CCCCCC2)N[C@H]1C[C@H]2CC[C@@H]2S1", "enthalpy_above_the_lowest_of_these_kcal_per_mol": 15.8}

**C6H11ClO3 (±0.5 kcal/mol)**

{"isomer": "CC(C)[C@H](O)C(=O)OCCl", "enthalpy_above_the_lowest_of_these_kcal_per_mol": 0.0}
{"isomer": "COC(=O)CC[C@H](Cl)OC", "enthalpy_above_the_lowest_of_these_kcal_per_mol": 5.0}
{"isomer": "COCC[C@H](Cl)C(=O)OC", "enthalpy_above_the_lowest_of_these_kcal_per_mol": 13.5}
{"isomer": "ClCCOCOC[C@H]1CO1", "enthalpy_above_the_lowest_of_these_kcal_per_mol": 52.7}

**C10H7FO2 (±0.6 kcal/mol)**

{"isomer": "CC(=O)c1cc2ccc(F)cc2o1", "enthalpy_above_the_lowest_of_these_kcal_per_mol": 0.0}
{"isomer": "O=c1cc(CF)oc2ccccc12", "enthalpy_above_the_lowest_of_these_kcal_per_mol": 1.5}
{"isomer": "CC(=O)c1ccc2cc(F)oc2c1", "enthalpy_above_the_lowest_of_these_kcal_per_mol": 1.9}
{"isomer": "O=C(O)C=C=Cc1ccc(F)cc1", "enthalpy_above_the_lowest_of_these_kcal_per_mol": 16.9}
{"isomer": "C=CC(=O)C(=O)c1ccc(F)cc1", "enthalpy_above_the_lowest_of_these_kcal_per_mol": 17.1}
{"isomer": "O=C(O)C#CCc1ccc(F)cc1", "enthalpy_above_the_lowest_of_these_kcal_per_mol": 25.3}
{"isomer": "Fc1ccc(Oc2ccccc2)o1", "enthalpy_above_the_lowest_of_these_kcal_per_mol": 25.9}
{"isomer": "C#Cc1cccc(C(=O)OCF)c1", "enthalpy_above_the_lowest_of_these_kcal_per_mol": 26.2}
{"isomer": "C#Cc1cccc(F)c1OC(C)=O", "enthalpy_above_the_lowest_of_these_kcal_per_mol": 31.0}
{"isomer": "C#Cc1ccc(F)c(C(=O)OC)c1", "enthalpy_above_the_lowest_of_these_kcal_per_mol": 31.8}
{"isomer": "C#CCOC(=O)c1cccc(F)c1", "enthalpy_above_the_lowest_of_these_kcal_per_mol": 33.1}

**C10H12OS (±0.2 kcal/mol)**

{"isomer": "CSc1cccc(/C=C/CO)c1", "enthalpy_above_the_lowest_of_these_kcal_per_mol": 0.0}
{"isomer": "CSc1cccc(/C=C\\CO)c1", "enthalpy_above_the_lowest_of_these_kcal_per_mol": 1.5}

**C9H17NO (±0.2 kcal/mol)**

{"isomer": "CC(=O)[C@H]1CC[C@H](N(C)C)C1", "enthalpy_above_the_lowest_of_these_kcal_per_mol": 0.0}
{"isomer": "CC(=O)[C@H]1CC[C@@H](N(C)C)C1", "enthalpy_above_the_lowest_of_these_kcal_per_mol": 0.2}